Bonds broken and formed, computed (isolated molecules, 298.15 K, bond dissociation enthalpies in kcal/mol, ±0.5 kcal/mol)

COCC(=O)C=CCSC + N (ammonia) -> COCC(N)=O + C=CCSC; broken C-C in COCC(=O)C=CCSC 96.3, N-H in N (ammonia) 107.2; formed C-N in COCC(N)=O 100.9, C-H in C=CCSC 111.4; ΔH 203.5 - 212.3 = -8.8 kcal/mol